Computed conformers of C[Si](C)(CNN)c1cc2cnc(/C=C/[C@@H]3CN3)cc2cc1S (gas phase, atoms numbered as in the SMILES, hydrogens last, machine-learned potential, ±0.1 kcal/mol)

conformer	shape	energy above the lowest (kcal/mol)
1	C1-Si2-C4-N5 99°; Si2-C4-N5-N6 -170°; C4-N5-N6-H32 -85°; C1-Si2-C7-C8 13°; N11-C12-C13-C14 -1°	0.00
2	C1-Si2-C4-N5 65°; Si2-C4-N5-N6 84°; C4-N5-N6-H32 -87°; C1-Si2-C7-C8 -5°; N11-C12-C13-C14 0°	0.26
3	C1-Si2-C4-N5 -40°; Si2-C4-N5-N6 -178°; C4-N5-N6-H32 -81°; C1-Si2-C7-C8 -119°; N11-C12-C13-C14 -2°	0.85
4	C1-Si2-C4-N5 143°; Si2-C4-N5-N6 177°; C4-N5-N6-H32 84°; C1-Si2-C7-C8 6°; N11-C12-C13-C14 1°	1.99
5	C1-Si2-C4-N5 -53°; Si2-C4-N5-N6 171°; C4-N5-N6-H32 85°; C1-Si2-C7-C8 108°; N11-C12-C13-C14 -174°	3.56